# Tautomeric equilibria (calculated, isolated molecules, 298.15 K, ±0.6 kcal/mol)

tautomer A,tautomer B,ΔH (A to B) (kcal/mol),ΔG (A to B) (kcal/mol)
COc1csc(S)n1,COc1csc(=S)[nH]1,-1.8,-0.7
CS(=O)(=O)CNC(=O)C(N)C1CC1,CS(=O)(=O)CN=C(O)C(N)C1CC1,12.4,12.0
CS(=O)(=O)CNC(=O)C(N)C1CC1,CS(=O)(=O)CNC(O)C(=N)C1CC1,19.8,19.7
CS(=O)(=O)CNC(=O)C(N)C1CC1,CS(=O)(=O)CNC(O)=C(N)C1CC1,23.4,23.4
CS(=O)(=O)CNC(=O)C(N)C1CC1,CS(=O)(=O)CNC(O)C(N)=C1CC1,34.3,34.2
CC(=S)OCc1ccc(C(F)(F)F)cc1,C=C(S)OCc1ccc(C(F)(F)F)cc1,14.5,14.7
O=C(O)C(O)c1ccc(CCO)[nH]1,O=C(C(O)O)C1C=CC(=CCO)N1,35.3,34.3
O=C(O)C(O)c1ccc(CCO)[nH]1,OCCC1=NC(C(O)=C(O)O)=CC1,27.9,27.3
O=C(O)C(O)c1ccc(CCO)[nH]1,O=C(c1ccc(CCO)[nH]1)C(O)O,6.2,5.7
O=C(O)C(O)c1ccc(CCO)[nH]1,OCC=c1ccc(=C(O)C(O)O)[nH]1,33.1,32.4
CS(=O)(=O)COC(=O)C(O)S(C)(=O)=O,CS(=O)(=O)COC(O)=C(O)S(C)(=O)=O,19.6,19.2
CS(=O)(=O)COC(=O)C(O)S(C)(=O)=O,CS(=O)(=O)COC(O)C(=O)S(C)(=O)=O,21.6,20.7
CC(C)(C)C1COC(C(=O)OO)C1,CC(C)(C)C1COC(=C(O)OO)C1,21.3,20.2
O=C(CC1CC1)OCO,OCOC(O)=CC1CC1,26.0,26.2
CCCC=CCC(=O)O,CCCC=CC=C(O)O,20.7,20.3
CCCOC(=O)C(N)S(C)(=O)=O,CCCOC(O)=C(N)S(C)(=O)=O,17.6,17.7
CCCOC(=O)C(N)S(C)(=O)=O,CCCOC(O)C(=N)S(C)(=O)=O,23.3,23.3
C#CCOC(=O)C(N)S(C)(=O)=O,C#CCOC(O)C(=N)S(C)(=O)=O,21.3,21.5
C#CCOC(=O)C(N)S(C)(=O)=O,C#CCOC(O)=C(N)S(C)(=O)=O,16.8,17.2
O=C(O)COB(O)O,OB(O)OC=C(O)O,25.3,24.3